Isomers of C6H9NO2, calculated (isolated molecules, 298.15 K, ±0.19 kcal/mol)

isomer,ΔH relative to the lowest isomer listed (kcal/mol)
O=C/C(CC1CC1)=N\O,4.2
O=C/C(CC1CC1)=N/O,0.0